## Electron affinities of radicals (computed, gas phase, 298.15 K, ±3 kJ/mol)

radical: anion | electron affinity (kJ/mol)
COC1CCCCCN[C]1C(=O)Nc1cccs1: COC1CCCCCN[C-]1C(=O)Nc1cccs1 | 178
COC1CCCCCNC1C(=O)[N]c1cccs1: COC1CCCCCNC1C(=O)[N-]c1cccs1 | 275